# Bonds broken and formed (calculated, isolated molecules, 298.15 K, bond dissociation enthalpies in kJ/mol, from a machine-learned potential, ±2 kJ/mol)

N#Cc1ccc(NC(N)=S)cc1 + ClCl → Cl + N#Cc1ccc(NC(N)=S)cc1Cl
Broken: H-C in N#Cc1ccc(NC(N)=S)cc1 479, Cl-Cl in ClCl 242
Formed: H-Cl in Cl 431, C-Cl in N#Cc1ccc(NC(N)=S)cc1Cl 403
ΔH = 721 - 834 = -113 kJ/mol